**Heats of reaction (computed, isolated molecules, 298.15 K, from a machine-learned potential, ±0.8 kcal/mol)**

reaction: heat of reaction (kcal/mol) | ΔG (kcal/mol)
- CC(C)c1cncc(-c2ccccc2)c1 + O[N+](=O)[O-] -> CC(C)c1cncc(-c2ccccc2[N+](=O)[O-])c1 + O: -26.3 | -24.7
- CC(C)c1cncc(-c2ccccc2)c1 + ClCl -> CC(C)c1cncc(-c2ccccc2)c1Cl + Cl: -27.3 | -26.3
- CC(=O)Oc1ccc(C2CC2)nn1 + C -> CC + O=COc1ccc(C2CC2)nn1: 10.1 | 9.6
- CC(=O)Oc1ccc(C2CC2)nn1 + ClCl -> CC(=O)Oc1cc(Cl)c(C2CC2)nn1 + Cl: -27.8 | -27.1
- C=CCC(CB(O)O)C(=O)O + O -> CC(O)CC(CB(O)O)C(=O)O: -10.7 | 0.2
- C=CCC(CB(O)O)C(=O)O + C=CC=C -> O=C(O)C(CB(O)O)CC1CC=CCC1: -36.3 | -21.8